Calculated electron affinities of radicals (isolated molecules, 298.15 K, ±1.7 kJ/mol)

| radical | anion | electron affinity (kJ/mol) |
| --- | --- | --- |
| CO[CH]C=[O+][O-] | CO[CH-]C=[O+][O-] | 165 |
| [C]#CC=[O+][O-] | [C-]#CC=[O+][O-] | 355 |